# Calculated geometry (isolated molecules, Å, at the energy minimum)

14
C5H5NO2S
N -2.3997 1.6519 -0.3876
H 0.5207 2.7451 0.1866
C 0.2743 -0.7235 0.5679
O 1.9253 0.7204 -0.3742
H 0.3115 -2.8160 0.1357
H 1.6172 -1.8657 -0.6404
S -0.3748 -1.5912 -1.8623
C 0.8474 0.6372 0.1547
C 0.5722 -1.8759 -0.3382
O -0.3906 -0.7900 1.5750
H -1.5808 -1.5961 -1.2808
C 0.0281 1.8531 0.5640
H -0.0165 1.8899 1.6528
C -1.3345 1.7609 0.0467
SMILES: N#CCC(=O)C(=O)CS

20
C9H7NO3
C 0.2093 -1.6220 0.2588
H -1.2770 -1.6173 1.7707
H -2.9645 2.8463 0.1800
C -0.8611 2.5101 0.8508
H 2.4546 -2.1693 -1.3627
O -0.3857 -1.2163 -2.0217
C 1.9757 -1.2177 -1.5938
H -0.4277 3.4861 0.9721
C 0.5024 -1.3050 -1.2145
H 0.7840 1.0633 1.3849
H 2.0440 -1.0183 -2.6598
H -1.9091 -1.5472 0.1063
O 1.0561 -2.1945 0.9025
C -2.1251 2.2348 0.4525
C -1.1319 -1.1887 0.7812
O -2.3307 0.8901 0.3998
N 3.1365 0.6856 -0.2255
C -0.2295 1.2431 1.0688
C 2.6464 -0.1648 -0.8358
C -1.1668 0.3017 0.7855
SMILES: N#CCC(=O)C(=O)Cc1ccco1

19
C7H7NO4
H 3.3093 0.3685 0.4752
H -2.2755 -1.7620 -1.1380
N -4.2745 0.2804 -2.4538
H -0.7451 -0.0499 -2.2249
C 2.3279 -0.0325 0.7167
H -1.1387 1.0890 -0.9673
C -3.4458 -0.1583 -1.7780
C 1.4222 0.0702 -0.4845
H 1.9921 1.1913 3.6398
C 1.7158 0.7436 1.8513
O -0.1229 -1.4522 0.4638
C 0.0283 -0.5403 -0.3170
H 2.4325 -1.0723 1.0260
O 2.4475 0.6653 2.9693
C -2.3800 -0.6974 -0.9357
H -2.6721 -0.6019 0.1087
O 1.7483 0.5667 -1.5347
O 0.6907 1.3703 1.7662
C -1.0600 0.0216 -1.1831
SMILES: N#CCCC(=O)C(=O)CC(=O)O

21
C8H9NO3
C -2.0563 2.3903 -2.4769
C 1.3506 -0.2864 0.0905
C 1.5171 -1.5976 0.8131
O 2.0265 0.6944 0.2994
H 0.4545 1.7899 -1.5467
H 2.5291 -1.6679 1.2062
H 0.9087 0.4040 2.6619
H -1.1332 0.6491 -3.1610
H -0.0873 -0.6382 3.8067
O -0.6261 -0.7602 1.7535
C -0.3539 1.1411 -1.2070
C 0.5020 -1.6325 1.9335
O -0.1658 -1.2343 -1.4783
H -0.6946 1.5595 -0.2585
H 0.2386 -2.6123 2.3109
N -2.4902 3.4451 -2.6653
C 0.2115 -0.2234 -0.9321
C -1.4881 1.0680 -2.2210
C 0.3056 -0.4831 2.8114
H -2.2756 0.4089 -1.8591
H 1.3269 -2.4142 0.1191
SMILES: N#CCCC(=O)C(=O)C[C@H]1CO1